Calculated geometry (isolated molecules, Å, at the energy minimum)

47
C16H23N7O
O 1.0578 3.0250 2.2477
C 0.0257 -2.6872 -0.5544
H 0.2008 0.3891 2.2331
H 0.1021 -2.2253 1.5393
C 0.8109 -2.3181 0.7054
C 0.5624 3.8827 0.3049
H 1.8884 -5.4949 1.6403
H -1.4498 -1.8699 -1.9045
C -0.9090 1.9724 1.3155
C 1.1561 -4.7592 1.3089
H -0.5247 -3.6151 -0.4087
H -3.5154 1.1839 -2.8406
C -1.8460 2.5520 -2.6147
H 0.4743 -0.3141 -1.9604
N -0.8507 1.5697 -2.3275
C -3.1779 2.2090 -2.8733
C -0.9564 -1.5969 -0.9700
C 2.6150 -3.0316 2.3438
C 0.5069 0.1598 0.1272
H 2.0376 -0.6536 1.3716
H -1.5856 2.1359 0.4798
C -0.2519 -0.2605 -1.1435
H 0.7386 -2.8647 -1.3674
C 1.4857 -0.9628 0.4848
H 3.2636 -3.8543 2.6431
N -4.0730 3.1334 -3.1810
H 2.2172 -1.0716 -0.3236
H 0.6895 -5.1450 0.4050
H -1.2397 -0.1429 1.3974
C -0.3843 0.5286 1.3218
N 2.0173 4.0394 1.8999
C -2.4075 4.6790 -2.9673
C 1.8267 -3.4051 1.0908
H -1.7423 -1.4946 -0.2189
H 1.0979 1.0415 -0.1368
C 0.1864 2.9724 1.2369
N -1.4382 3.8007 -2.6713
H 1.9360 -2.8262 3.1745
N -1.2519 0.7539 -1.4764
H 3.2440 -2.1564 2.1978
H 2.5323 -3.5021 0.2572
H -2.1307 5.7226 -3.0075
H 0.3884 -4.6833 2.0822
N 1.6955 4.5029 0.7829
H 0.1336 4.1245 -0.6509
N -3.6807 4.4102 -3.2245
H -1.4753 2.1470 2.2314
SMILES: CC(C)[C@@H]1CC[C@@H](/N=N/c2cnncn2)[C@@H](CCc2cnno2)C1

35
C12H19N3O
H 2.8610 -0.6942 2.1308
C 1.5229 1.9204 -0.3296
H 3.7142 -1.7059 0.0207
H 1.0632 1.0822 2.2308
H 3.6139 -2.9219 1.2938
H 2.3955 0.1195 -1.2438
C 2.1854 -1.3049 1.5199
C 1.3790 -0.3518 0.6427
H 0.7306 -1.4578 3.1337
N -4.6856 0.1872 -2.6106
O -2.5923 1.5622 0.8082
H 0.7276 -0.9602 0.0048
H -5.6122 -0.0115 -2.9396
H 1.3899 2.2838 -1.3484
N -2.4858 0.3854 -2.6126
C -2.1290 1.2319 -0.2758
C -3.5329 0.0451 -3.3208
C 3.0268 -2.2492 0.6684
C -4.3496 0.6492 -1.3657
C 0.1813 1.7173 0.3775
H -5.0673 0.8529 -0.5942
C 1.2822 -2.1036 2.4524
H -0.1991 2.6252 0.8428
H 3.2381 0.6780 0.1848
H 2.3809 -2.8607 0.0346
H 2.0896 2.6794 0.2078
N -0.8147 1.2611 -0.5769
C 2.2474 0.5560 -0.2572
H -0.5549 0.9785 -1.5081
H 1.8648 -2.8053 3.0496
C 0.4944 0.6349 1.4089
C -2.9880 0.7656 -1.3855
H 0.5562 -2.6795 1.8742
H -3.5212 -0.3069 -4.3374
H -0.4125 0.1977 1.8200
SMILES: CC(C)[C@@H]1CC[C@@H](NC(=O)c2c[nH]cn2)C1

45
C12H27N3O2S
H -1.2389 0.5164 -2.3840
H 1.9540 0.1653 1.8005
H -3.8903 -1.3204 1.3400
O 2.0440 -1.2869 -0.2273
C -2.1082 -2.3091 0.5894
H 1.9475 1.6117 2.8151
H 0.1388 -0.9187 0.9444
N 0.8766 2.0007 -1.8095
C 0.5782 1.7605 1.1569
H -2.6820 -2.8748 -0.1516
H 3.1506 1.2447 0.3989
H -1.4322 -4.1415 1.5066
O 2.4886 -0.5279 -2.5456
H -1.2178 2.0707 2.3077
H -0.8928 3.3658 1.1484
N 0.9891 2.1462 -3.2197
N -0.6551 -0.3279 0.7228
C -0.3948 -0.1441 -2.1525
C -0.1628 0.8921 0.1151
H 0.0494 3.2572 2.6364
H -2.4173 -0.4108 -0.3372
H -0.1074 -2.1193 -1.3398
H -3.4444 -2.7785 2.2291
C -0.4302 2.6723 1.8518
H -0.4768 -2.7385 1.9534
C 3.3607 0.9299 -0.6163
C -3.0482 -1.9013 1.7177
C -1.0026 -3.2158 1.1251
S 2.1361 -0.2135 -1.1849
C 0.5419 0.6871 -1.2602
H -1.6546 -1.8800 -2.1433
H 0.6075 0.4694 2.8859
H -0.2683 -3.4765 0.3639
H 4.2809 0.3496 -0.6518
H 0.1031 -0.3920 -3.0883
H 0.2527 1.6377 -3.6985
C -0.9225 -1.4094 -1.4832
H 3.4030 1.7756 -1.2924
H -1.0561 1.4596 -0.1832
H -2.5158 -1.2902 2.4459
H 1.2914 2.3919 0.6227
C -1.5661 -1.0762 -0.1410
H 1.8610 1.7152 -3.4989
H 0.2080 2.6859 -1.4861
C 1.3221 0.9478 2.2175
SMILES: CC(C)[C@@H]1CC[C@](NN)(S(C)(=O)=O)[C@H](C(C)C)N1